Geometry (computed, isolated molecules, Å, at the energy minimum)

22
C10H8FNOS
H 1.7998 3.1185 0.8836
C 0.5572 -0.0457 0.8508
C -3.5874 -1.3818 -1.0625
H -0.3859 -0.7511 2.6448
H 1.1612 -1.5840 -0.5128
H 0.1495 1.6927 2.0459
C -0.4402 -0.9067 1.5686
F -4.4729 -0.5714 -0.3924
C 0.7373 1.2848 1.2340
O -1.3732 -2.1684 -0.7750
S -2.1572 -0.5117 1.1329
H -3.4130 -0.9754 -2.0575
C 1.6581 2.0902 0.5849
C 1.3111 -0.5601 -0.2023
H -0.2834 -1.9608 1.3535
C 3.3748 2.3897 -1.1376
C 2.4139 1.5635 -0.4654
H -4.0071 -2.3832 -1.1416
N 4.1514 3.0574 -1.6785
C 2.2391 0.2372 -0.8589
H 2.8265 -0.1602 -1.6737
C -2.2599 -1.4736 -0.3410

Structure: N#Cc1ccc(CSC(=O)CF)cc1